Bonds broken and formed (calculated, isolated molecules, 298.15 K, bond dissociation enthalpies in kcal/mol, ±0.5 kcal/mol)

CSC1CN(C#N)CCO1 + C (methane) -> CC (ethane) + N#CN1CCOC(S)C1
Broken: C-S in CSC1CN(C#N)CCO1 74.6, C-H in C (methane) 104.7
Formed: C-C in CC (ethane) 90.0, S-H in N#CN1CCOC(S)C1 88.2
ΔH = 179.3 - 178.2 = 1.1 kcal/mol

O=C(CCO)NC[N+](=O)[O-] + C (methane) -> CCCC(=O)NC[N+](=O)[O-] + O (water)
Broken: C-O in O=C(CCO)NC[N+](=O)[O-] 96.9, C-H in C (methane) 104.7
Formed: C-C in CCCC(=O)NC[N+](=O)[O-] 90.1, O-H in O (water) 118.6
ΔH = 201.6 - 208.7 = -7.1 kcal/mol